# Heats of reaction (calculated, gas phase, 298.15 K, ±0.6 kcal/mol)

reaction: heat of reaction (kcal/mol)
[SiH3]C[SiH2]S + ClCl ⇌ [SiH3]C(Cl)[SiH2]S + Cl: -23.9
[SiH3]Cc1ccco1 + C ⇌ C[SiH3] + Cc1ccco1: 0.3
[SiH3]Cc1ccco1 + O[N+](=O)[O-] ⇌ O=[N+]([O-])c1coc(C[SiH3])c1 + O: -27.8
[SiH3]Cc1ccco1 + ClCl ⇌ [SiH3]Cc1ccc(Cl)o1 + Cl: -26.6
[SiH3]Cc1ccco1 + O[N+](=O)[O-] ⇌ O=[N+]([O-])c1ccoc1C[SiH3] + O: -29.7
[SiH3]Cc1ccco1 + ClCl ⇌ [SiH3]C(Cl)c1ccco1 + Cl: -25.8
[SiH3]Cc1ccco1 + ClCl ⇌ [SiH3]Cc1cc(Cl)co1 + Cl: -26.3
[SiH3]Cc1cccs1 + C ⇌ C[SiH3] + Cc1cccs1: 0.7
[SiH3]Cc1cccs1 + ClCl ⇌ [SiH3]Cc1cc(Cl)cs1 + Cl: -27.9
[SiH3]Cc1cccs1 + ClCl ⇌ [SiH3]C(Cl)c1cccs1 + Cl: -26.2
[SiH3]Cc1cccs1 + ClCl ⇌ [SiH3]Cc1sccc1Cl + Cl: -29.1
[SiH3]Cc1cccs1 + O[N+](=O)[O-] ⇌ O=[N+]([O-])c1ccsc1C[SiH3] + O: -30.2
[SiH3]Cc1cccs1 + O[N+](=O)[O-] ⇌ O=[N+]([O-])c1csc(C[SiH3])c1 + O: -29.4
CC(N)c1ccccc1 + ClCl ⇌ CC(N)c1ccccc1Cl + Cl: -29.6
CC(N)c1ccccc1 + ClCl ⇌ CC(N)c1ccc(Cl)cc1 + Cl: -29.7
CC(N)c1ccccc1 + ClCl ⇌ NC(CCl)c1ccccc1 + Cl: -29.7
CC(N)c1ccccc1 + ClCl ⇌ CC(N)(Cl)c1ccccc1 + Cl: -35.1
CC(N)c1ccccc1 + C ⇌ CCN + Cc1ccccc1: 5.5
CC(N)c1ccccc1 + O[N+](=O)[O-] ⇌ CC(N)c1cccc([N+](=O)[O-])c1 + O: -31.2
CC(N)c1ccccc1 + O[N+](=O)[O-] ⇌ CC(N)c1ccc([N+](=O)[O-])cc1 + O: -31.3